Computed enthalpies of isomers of C9H13FO2 (gas phase, 298.15 K, ±0.9 kJ/mol)

isomer: enthalpy above the lowest of these (kJ/mol)
- C=C[C@@H](CF)OC/C=C/[C@H]1CO1: 0
- C=C[C@@H](CF)OC/C=C/[C@@H]1CO1: 0
- C=C[C@@H](CF)OC/C=C\[C@H]1CO1: 4
- C=C[C@@H](CF)OC/C=C\[C@@H]1CO1: 8